Calculated conformers (isolated molecules, atoms numbered as in the SMILES, hydrogens last, from a machine-learned potential, ±0.004 eV)

**CC(C)[C@@]12C[C@H](O)N[C@@H]1S[C@@H]([Si](C)(C)C(C)C)N2**

conformer: shape | ΔE (eV)
- 1: C1-C2-C4-C5 -175°; C5-C6-O7-H29 -68°; S10-C11-Si12-C13 65°; C11-Si12-C15-C16 -78° | 0.000
- 2: C1-C2-C4-C5 -53°; C5-C6-O7-H29 -69°; S10-C11-Si12-C13 69°; C11-Si12-C15-C16 -159° | 0.002
- 3: C1-C2-C4-C5 66°; C5-C6-O7-H29 -67°; S10-C11-Si12-C13 -57°; C11-Si12-C15-C16 48° | 0.007
- 4: C1-C2-C4-C5 65°; C5-C6-O7-H29 -67°; S10-C11-Si12-C13 -159°; C11-Si12-C15-C16 171° | 0.020

**CC(C)[C@@]12C[C@@H](OC(F)(F)F)[C@@H](OC(F)(F)F)CN[C@@H]1C[C@@H]2Cl**

- 1: C1-C2-C4-C5 -69°; C5-C6-O7-C8 -135°; C6-O7-C8-F9 -56°; C6-C12-O13-C14 -132°; C12-O13-C14-F15 -59° | 0.000
- 2: C1-C2-C4-C5 56°; C5-C6-O7-C8 -135°; C6-O7-C8-F9 64°; C6-C12-O13-C14 -82°; C12-O13-C14-F15 -37° | 0.026
- 3: C1-C2-C4-C5 -80°; C5-C6-O7-C8 -134°; C6-O7-C8-F9 -177°; C6-C12-O13-C14 -131°; C12-O13-C14-F15 61° | 0.044
- 4: C1-C2-C4-C5 67°; C5-C6-O7-C8 -135°; C6-O7-C8-F9 64°; C6-C12-O13-C14 -130°; C12-O13-C14-F15 62° | 0.085
- 5: C1-C2-C4-C5 -70°; C5-C6-O7-C8 72°; C6-O7-C8-F9 -50°; C6-C12-O13-C14 -167°; C12-O13-C14-F15 162° | 0.148

**CC(C)[C@@]12C[C@@H](OC(F)(F)F)[C@H](OC(F)(F)F)CN[C@H]1C[C@H]2Cl**

- 1: C1-C2-C4-C5 -176°; C5-C6-O7-C8 -110°; C6-O7-C8-F9 179°; C6-C12-O13-C14 109°; C12-O13-C14-F15 180° | 0.000
- 2: C1-C2-C4-C5 -176°; C5-C6-O7-C8 -99°; C6-O7-C8-F9 -63°; C6-C12-O13-C14 129°; C12-O13-C14-F15 -63° | 0.089
- 3: C1-C2-C4-C5 40°; C5-C6-O7-C8 -114°; C6-O7-C8-F9 -61°; C6-C12-O13-C14 160°; C12-O13-C14-F15 -49° | 0.117
- 4: C1-C2-C4-C5 -68°; C5-C6-O7-C8 -111°; C6-O7-C8-F9 -61°; C6-C12-O13-C14 126°; C12-O13-C14-F15 60° | 0.177

**CC(C)[C@@]12CC[C@@H](CN)[C@@H]1[C@@H](Sc1ccccc1C=O)C2**

- 1: C1-C2-C4-C5 63°; C6-C7-C8-N9 -175°; C7-C8-N9-H36 -60°; C10-C11-S12-C13 -48°; C11-S12-C13-C14 115° | 0.000
- 2: C1-C2-C4-C5 -56°; C6-C7-C8-N9 -178°; C7-C8-N9-H36 -167°; C10-C11-S12-C13 54°; C11-S12-C13-C14 92° | 0.038
- 3: C1-C2-C4-C5 77°; C6-C7-C8-N9 -174°; C7-C8-N9-H36 141°; C10-C11-S12-C13 60°; C11-S12-C13-C14 95°; hydrogen bond N9-H···O20 2.24 Å | 0.047
- 4: C1-C2-C4-C5 67°; C6-C7-C8-N9 -179°; C7-C8-N9-H36 -61°; C10-C11-S12-C13 -69°; C11-S12-C13-C14 106° | 0.056
- 5: C1-C2-C4-C5 79°; C6-C7-C8-N9 63°; C7-C8-N9-H36 160°; C10-C11-S12-C13 -59°; C11-S12-C13-C14 -74° | 0.096

**CC(C)[C@@]12CC[C@@H](CN)[C@@H]1[C@H](Sc1ccccc1C=O)C2**

- 1: C1-C2-C4-C5 60°; C6-C7-C8-N9 178°; C7-C8-N9-H36 -178°; C10-C11-S12-C13 -174°; C11-S12-C13-C14 106° | 0.000
- 2: C1-C2-C4-C5 -56°; C6-C7-C8-N9 -177°; C7-C8-N9-H36 -65°; C10-C11-S12-C13 73°; C11-S12-C13-C14 -3° | 0.001
- 3: C1-C2-C4-C5 66°; C6-C7-C8-N9 62°; C7-C8-N9-H36 -76°; C10-C11-S12-C13 78°; C11-S12-C13-C14 -9° | 0.009
- 4: C1-C2-C4-C5 -63°; C6-C7-C8-N9 -66°; C7-C8-N9-H36 -55°; C10-C11-S12-C13 -172°; C11-S12-C13-C14 107° | 0.030
- 5: C1-C2-C4-C5 60°; C6-C7-C8-N9 -62°; C7-C8-N9-H36 -66°; C10-C11-S12-C13 -177°; C11-S12-C13-C14 -82° | 0.033

**CC(C)[C@@]12CC[C@@H](CN)[C@H]1[C@H](Sc1ccccc1C=O)C2**

- 1: C1-C2-C4-C5 -157°; C6-C7-C8-N9 176°; C7-C8-N9-H36 60°; C10-C11-S12-C13 90°; C11-S12-C13-C14 -3° | 0.000
- 2: C1-C2-C4-C5 78°; C6-C7-C8-N9 -176°; C7-C8-N9-H36 -58°; C10-C11-S12-C13 77°; C11-S12-C13-C14 -109° | 0.013
- 3: C1-C2-C4-C5 -159°; C6-C7-C8-N9 178°; C7-C8-N9-H36 64°; C10-C11-S12-C13 175°; C11-S12-C13-C14 20° | 0.060
- 4: C1-C2-C4-C5 -159°; C6-C7-C8-N9 -73°; C7-C8-N9-H36 63°; C10-C11-S12-C13 -46°; C11-S12-C13-C14 91° | 0.076
- 5: C1-C2-C4-C5 -159°; C6-C7-C8-N9 -67°; C7-C8-N9-H36 -65°; C10-C11-S12-C13 -172°; C11-S12-C13-C14 112° | 0.084